Enthalpies of isomers of C11H12FNO, calculated (isolated molecules, 298.15 K, ±0.01 eV)

isomer: relative enthalpy (eV)
- CC(=O)N[C@@H]1C[C@@H]1c1ccc(F)cc1: 0.015
- CC(=O)N[C@@H]1C[C@H]1c1ccc(F)cc1: 0.000